Computed bonds broken and formed (isolated molecules, 298.15 K, bond dissociation enthalpies in kJ/mol, machine-learned potential, ±2 kJ/mol)

C=C(C)C(Cl)CBr + Br → ClC(Br)CBr + C=CC: ΔH 52.2 kJ/mol
  broken: C-C in C=C(C)C(Cl)CBr 396.9, Br-H in Br 364.7
  formed: C-Br in ClC(Br)CBr 259.0, C-H in C=CC 450.4

C#CC(C)(OC)OC + Cl → COC(C)(Cl)OC + C#C: ΔH 9.6 kJ/mol
  broken: C-C in C#CC(C)(OC)OC 493.9, Cl-H in Cl 431.1
  formed: C-Cl in COC(C)(Cl)OC 358.2, C-H in C#C 557.2